# Conformers of CC(=O)[C@@H]1CC[C@H]1[S@@](C)=O (computed, gas phase, atoms numbered as in the SMILES, hydrogens last, machine-learned potential, ±0.4 kJ/mol)

{"conformer": "1", "shape": "C1-C2-C4-C5 -80°; C6-C7-S8-C9 -66°", "relative_energy_kj_per_mol": 0.0}
{"conformer": "2", "shape": "C1-C2-C4-C5 -174°; C6-C7-S8-C9 -65°", "relative_energy_kj_per_mol": 2.3}
{"conformer": "3", "shape": "C1-C2-C4-C5 180°; C6-C7-S8-C9 -64°", "relative_energy_kj_per_mol": 2.3}
{"conformer": "4", "shape": "C1-C2-C4-C5 -83°; C6-C7-S8-C9 -73°", "relative_energy_kj_per_mol": 4.3}